Conformers, computed (gas phase, atoms numbered as in the SMILES, hydrogens last, ±0.1 kcal/mol)

O=C(CCC(=O)C1CCC1)c1ccccc1

conformer,shape,ΔE (kcal/mol)
1,O1-C2-C3-C4 5°; C2-C3-C4-C5 67°; C3-C4-C5-O6 23°; C4-C5-C7-C8 179°; O1-C2-C11-C12 178°,0.00
2,O1-C2-C3-C4 -3°; C2-C3-C4-C5 -69°; C3-C4-C5-O6 -22°; C4-C5-C7-C8 177°; O1-C2-C11-C12 -2°,0.01
3,O1-C2-C3-C4 0°; C2-C3-C4-C5 -66°; C3-C4-C5-O6 -35°; C4-C5-C7-C8 168°; O1-C2-C11-C12 -1°,0.54
4,O1-C2-C3-C4 1°; C2-C3-C4-C5 -179°; C3-C4-C5-O6 3°; C4-C5-C7-C8 78°; O1-C2-C11-C12 -1°,1.25
5,O1-C2-C3-C4 -1°; C2-C3-C4-C5 -179°; C3-C4-C5-O6 0°; C4-C5-C7-C8 127°; O1-C2-C11-C12 -180°,1.60

O=C(CCC(=O)[C@@H]1CO1)Cc1ccccc1

conformer,shape,ΔE (kcal/mol)
1,O1-C2-C3-C4 14°; C2-C3-C4-C5 64°; C3-C4-C5-O6 26°; C4-C5-C7-C8 56°; O1-C2-C10-C11 133°,0.00
2,O1-C2-C3-C4 6°; C2-C3-C4-C5 66°; C3-C4-C5-O6 28°; C4-C5-C7-C8 56°; O1-C2-C10-C11 -105°,0.19
3,O1-C2-C3-C4 12°; C2-C3-C4-C5 64°; C3-C4-C5-O6 27°; C4-C5-C7-C8 56°; O1-C2-C10-C11 13°,0.79
4,O1-C2-C3-C4 108°; C2-C3-C4-C5 85°; C3-C4-C5-O6 14°; C4-C5-C7-C8 54°; O1-C2-C10-C11 -85°,1.04

O=C(CCC(=O)[C@@H]1CO1)c1ccc([N+](=O)[O-])cc1

conformer,shape,ΔE (kcal/mol)
1,O1-C2-C3-C4 4°; C2-C3-C4-C5 67°; C3-C4-C5-O6 27°; C4-C5-C7-C8 55°; O1-C2-C10-C11 178°,0.00
2,O1-C2-C3-C4 -13°; C2-C3-C4-C5 -68°; C3-C4-C5-O6 -5°; C4-C5-C7-C8 58°; O1-C2-C10-C11 7°,1.74
3,O1-C2-C3-C4 -1°; C2-C3-C4-C5 179°; C3-C4-C5-O6 6°; C4-C5-C7-C8 54°; O1-C2-C10-C11 0°,2.18
4,O1-C2-C3-C4 2°; C2-C3-C4-C5 -179°; C3-C4-C5-O6 -94°; C4-C5-C7-C8 51°; O1-C2-C10-C11 -2°,2.87

O=C(CCC(=O)[N+](=O)[O-])c1ccc(F)cc1

conformer,shape,ΔE (kcal/mol)
1,O1-C2-C3-C4 -1°; C2-C3-C4-C5 67°; C3-C4-C5-O6 19°; C4-C5-N7-O8 -10°; O1-C2-C10-C11 -180°,0.00
2,O1-C2-C3-C4 5°; C2-C3-C4-C5 -62°; C3-C4-C5-O6 -36°; C4-C5-N7-O8 -165°; O1-C2-C10-C11 179°,0.01
3,O1-C2-C3-C4 12°; C2-C3-C4-C5 -41°; C3-C4-C5-O6 141°; C4-C5-N7-O8 164°; O1-C2-C10-C11 -4°,0.65
4,O1-C2-C3-C4 0°; C2-C3-C4-C5 -180°; C3-C4-C5-O6 0°; C4-C5-N7-O8 179°; O1-C2-C10-C11 0°,1.11

O=C(CCC(=O)[N+](=O)[O-])c1ccc([N+](=O)[O-])cc1

conformer,shape,ΔE (kcal/mol)
1,O1-C2-C3-C4 0°; C2-C3-C4-C5 67°; C3-C4-C5-O6 19°; C4-C5-N7-O8 -11°; O1-C2-C10-C11 179°,0.00
2,O1-C2-C3-C4 -11°; C2-C3-C4-C5 41°; C3-C4-C5-O6 -141°; C4-C5-N7-O8 18°; O1-C2-C10-C11 -174°,0.88
3,O1-C2-C3-C4 0°; C2-C3-C4-C5 179°; C3-C4-C5-O6 0°; C4-C5-N7-O8 0°; O1-C2-C10-C11 -180°,1.11

O=C(CCC(=O)[N+](=O)[O-])c1cccs1

conformer,shape,ΔE (kcal/mol)
1,O1-C2-C3-C4 3°; C2-C3-C4-C5 66°; C3-C4-C5-O6 18°; C4-C5-N7-O8 -11°; O1-C2-C10-C11 -180°,0.00
2,O1-C2-C3-C4 15°; C2-C3-C4-C5 -40°; C3-C4-C5-O6 140°; C4-C5-N7-O8 -17°; O1-C2-C10-C11 178°,0.64
3,O1-C2-C3-C4 7°; C2-C3-C4-C5 -61°; C3-C4-C5-O6 -42°; C4-C5-N7-O8 18°; O1-C2-C10-C11 2°,0.65
4,O1-C2-C3-C4 0°; C2-C3-C4-C5 180°; C3-C4-C5-O6 0°; C4-C5-N7-O8 0°; O1-C2-C10-C11 -179°,1.03